**Bond dissociation enthalpy by substituent (computed, isolated molecules, 298.15 K, ±0.5 kcal/mol)**

{"substituent": "amino", "molecule": "COCCC(C)N", "product": "COC[CH]C(C)N + [H]", "bond_dissociation_enthalpy_kcal_per_mol": 101.0}
{"substituent": "hydroxymethyl", "molecule": "COCCC(C)CO", "product": "COC[CH]C(C)CO + [H]", "bond_dissociation_enthalpy_kcal_per_mol": 99.8}
{"substituent": "carbamoyl", "molecule": "COCCC(C)C(N)=O", "product": "COC[CH]C(C)C(N)=O + [H]", "bond_dissociation_enthalpy_kcal_per_mol": 98.9}
{"substituent": "aminomethyl", "molecule": "COCCC(C)CN", "product": "COC[CH]C(C)CN + [H]", "bond_dissociation_enthalpy_kcal_per_mol": 99.6}
{"substituent": "mercapto", "molecule": "COCCC(C)S", "product": "COC[CH]C(C)S + [H]", "bond_dissociation_enthalpy_kcal_per_mol": 98.9}
{"substituent": "fluoro", "molecule": "COCCC(C)F", "product": "COC[CH]C(C)F + [H]", "bond_dissociation_enthalpy_kcal_per_mol": 101.9}
{"substituent": "ethyl", "molecule": "CCC(C)CCOC", "product": "CCC(C)[CH]COC + [H]", "bond_dissociation_enthalpy_kcal_per_mol": 99.6}
{"substituent": "phenyl", "molecule": "COCCC(C)c1ccccc1", "product": "COC[CH]C(C)c1ccccc1 + [H]", "bond_dissociation_enthalpy_kcal_per_mol": 100.5}
{"substituent": "carboxy", "molecule": "COCCC(C)C(=O)O", "product": "COC[CH]C(C)C(=O)O + [H]", "bond_dissociation_enthalpy_kcal_per_mol": 99.7}
{"substituent": "methoxy", "molecule": "COCCC(C)OC", "product": "COC[CH]C(C)OC + [H]", "bond_dissociation_enthalpy_kcal_per_mol": 101.2}
{"substituent": "nitro", "molecule": "COCCC(C)[N+](=O)[O-]", "product": "COC[CH]C(C)[N+](=O)[O-] + [H]", "bond_dissociation_enthalpy_kcal_per_mol": 100.8}
{"substituent": "methylthio", "molecule": "COCCC(C)SC", "product": "COC[CH]C(C)SC + [H]", "bond_dissociation_enthalpy_kcal_per_mol": 98.8}
{"substituent": "bromo", "molecule": "COCCC(C)Br", "product": "COC[CH]C(C)Br + [H]", "bond_dissociation_enthalpy_kcal_per_mol": 97.7}
{"substituent": "nitroamino", "molecule": "COCCC(C)N[N+](=O)[O-]", "product": "COC[CH]C(C)N[N+](=O)[O-] + [H]", "bond_dissociation_enthalpy_kcal_per_mol": 101.3}
{"substituent": "methylsulfonyl", "molecule": "COCCC(C)S(C)(=O)=O", "product": "COC[CH]C(C)S(C)(=O)=O + [H]", "bond_dissociation_enthalpy_kcal_per_mol": 98.7}
{"substituent": "diazomethyl", "molecule": "COCCC(C)C=[N+]=[N-]", "product": "COC[CH]C(C)C=[N+]=[N-] + [H]", "bond_dissociation_enthalpy_kcal_per_mol": 99.4}
{"substituent": "trifluoromethyl", "molecule": "COCCC(C)C(F)(F)F", "product": "COC[CH]C(C)C(F)(F)F + [H]", "bond_dissociation_enthalpy_kcal_per_mol": 100.8}
{"substituent": "dimethylamino", "molecule": "COCCC(C)N(C)C", "product": "COC[CH]C(C)N(C)C + [H]", "bond_dissociation_enthalpy_kcal_per_mol": 99.8}
{"substituent": "methoxycarbonyl", "molecule": "COCCC(C)C(=O)OC", "product": "COC[CH]C(C)C(=O)OC + [H]", "bond_dissociation_enthalpy_kcal_per_mol": 100.7}
{"substituent": "benzyl", "molecule": "COCCC(C)Cc1ccccc1", "product": "COC[CH]C(C)Cc1ccccc1 + [H]", "bond_dissociation_enthalpy_kcal_per_mol": 99.0}
{"substituent": "acetoxy", "molecule": "COCCC(C)OC(C)=O", "product": "COC[CH]C(C)OC(C)=O + [H]", "bond_dissociation_enthalpy_kcal_per_mol": 101.0}
{"substituent": "chloro", "molecule": "COCCC(C)Cl", "product": "COC[CH]C(C)Cl + [H]", "bond_dissociation_enthalpy_kcal_per_mol": 99.7}
{"substituent": "acetamido", "molecule": "COCCC(C)NC(C)=O", "product": "COC[CH]C(C)NC(C)=O + [H]", "bond_dissociation_enthalpy_kcal_per_mol": 101.2}
{"substituent": "methyl", "molecule": "COCCC(C)C", "product": "COC[CH]C(C)C + [H]", "bond_dissociation_enthalpy_kcal_per_mol": 100.1}
{"substituent": "cyano", "molecule": "COCCC(C)C#N", "product": "COC[CH]C(C)C#N + [H]", "bond_dissociation_enthalpy_kcal_per_mol": 101.9}
{"substituent": "cyclopropyl", "molecule": "COCCC(C)C1CC1", "product": "COC[CH]C(C)C1CC1 + [H]", "bond_dissociation_enthalpy_kcal_per_mol": 100.1}
{"substituent": "hydroxy", "molecule": "COCCC(C)O", "product": "COC[CH]C(C)O + [H]", "bond_dissociation_enthalpy_kcal_per_mol": 101.2}
{"substituent": "sulfooxy", "molecule": "COCCC(C)OS(=O)(=O)O", "product": "COC[CH]C(C)OS(=O)(=O)O + [H]", "bond_dissociation_enthalpy_kcal_per_mol": 100.2}
{"substituent": "azido", "molecule": "COCCC(C)N=[N+]=[N-]", "product": "COC[CH]C(C)N=[N+]=[N-] + [H]", "bond_dissociation_enthalpy_kcal_per_mol": 99.9}
{"substituent": "acetyl", "molecule": "COCCC(C)C(C)=O", "product": "COC[CH]C(C)C(C)=O + [H]", "bond_dissociation_enthalpy_kcal_per_mol": 100.3}
{"substituent": "ethynyl", "molecule": "C#CC(C)CCOC", "product": "C#CC(C)[CH]COC + [H]", "bond_dissociation_enthalpy_kcal_per_mol": 101.7}
{"substituent": "H", "molecule": "CCCCOC", "product": "CC[CH]COC + [H]", "bond_dissociation_enthalpy_kcal_per_mol": 100.1}
{"substituent": "tert-butyl", "molecule": "COCCC(C)C(C)(C)C", "product": "COC[CH]C(C)C(C)(C)C + [H]", "bond_dissociation_enthalpy_kcal_per_mol": 98.6}
{"substituent": "vinyl", "molecule": "C=CC(C)CCOC", "product": "C=CC(C)[CH]COC + [H]", "bond_dissociation_enthalpy_kcal_per_mol": 100.4}
{"substituent": "isopropyl", "molecule": "COCCC(C)C(C)C", "product": "COC[CH]C(C)C(C)C + [H]", "bond_dissociation_enthalpy_kcal_per_mol": 99.2}
{"substituent": "formyl", "molecule": "COCCC(C)C=O", "product": "COC[CH]C(C)C=O + [H]", "bond_dissociation_enthalpy_kcal_per_mol": 100.3}

{"substituent": "isopropyl", "molecule": "CC(C)CC(C)(C)C(N)=O", "product": "[CH2]C(C)(CC(C)C)C(N)=O + [H]", "bond_dissociation_enthalpy_kcal_per_mol": 101.1}
{"substituent": "methyl", "molecule": "CCC(C)(C)C(N)=O", "product": "[CH2]C(C)(CC)C(N)=O + [H]", "bond_dissociation_enthalpy_kcal_per_mol": 101.7}
{"substituent": "H", "molecule": "CC(C)(C)C(N)=O", "product": "[CH2]C(C)(C)C(N)=O + [H]", "bond_dissociation_enthalpy_kcal_per_mol": 100.5}
{"substituent": "cyano", "molecule": "CC(C)(CC#N)C(N)=O", "product": "[CH2]C(C)(CC#N)C(N)=O + [H]", "bond_dissociation_enthalpy_kcal_per_mol": 101.4}
{"substituent": "acetoxy", "molecule": "CC(=O)OCC(C)(C)C(N)=O", "product": "[CH2]C(C)(COC(C)=O)C(N)=O + [H]", "bond_dissociation_enthalpy_kcal_per_mol": 102.3}
{"substituent": "trifluoromethyl", "molecule": "CC(C)(CC(F)(F)F)C(N)=O", "product": "[CH2]C(C)(CC(F)(F)F)C(N)=O + [H]", "bond_dissociation_enthalpy_kcal_per_mol": 101.6}
{"substituent": "methylsulfonyl", "molecule": "CC(C)(CS(C)(=O)=O)C(N)=O", "product": "[CH2]C(C)(CS(C)(=O)=O)C(N)=O + [H]", "bond_dissociation_enthalpy_kcal_per_mol": 101.4}
{"substituent": "cyclopropyl", "molecule": "CC(C)(CC1CC1)C(N)=O", "product": "[CH2]C(C)(CC1CC1)C(N)=O + [H]", "bond_dissociation_enthalpy_kcal_per_mol": 101.0}
{"substituent": "carbamoyl", "molecule": "CC(C)(CC(N)=O)C(N)=O", "product": "[CH2]C(C)(CC(N)=O)C(N)=O + [H]", "bond_dissociation_enthalpy_kcal_per_mol": 101.2}
{"substituent": "nitro", "molecule": "CC(C)(C[N+](=O)[O-])C(N)=O", "product": "[CH2]C(C)(C[N+](=O)[O-])C(N)=O + [H]", "bond_dissociation_enthalpy_kcal_per_mol": 101.3}
{"substituent": "chloro", "molecule": "CC(C)(CCl)C(N)=O", "product": "[CH2]C(C)(CCl)C(N)=O + [H]", "bond_dissociation_enthalpy_kcal_per_mol": 101.1}
{"substituent": "ethyl", "molecule": "CCCC(C)(C)C(N)=O", "product": "[CH2]C(C)(CCC)C(N)=O + [H]", "bond_dissociation_enthalpy_kcal_per_mol": 100.9}
{"substituent": "bromo", "molecule": "CC(C)(CBr)C(N)=O", "product": "[CH2]C(C)(CBr)C(N)=O + [H]", "bond_dissociation_enthalpy_kcal_per_mol": 102.1}
{"substituent": "fluoro", "molecule": "CC(C)(CF)C(N)=O", "product": "[CH2]C(C)(CF)C(N)=O + [H]", "bond_dissociation_enthalpy_kcal_per_mol": 102.5}
{"substituent": "ethynyl", "molecule": "C#CCC(C)(C)C(N)=O", "product": "C#CCC([CH2])(C)C(N)=O + [H]", "bond_dissociation_enthalpy_kcal_per_mol": 101.0}
{"substituent": "benzyl", "molecule": "CC(C)(CCc1ccccc1)C(N)=O", "product": "[CH2]C(C)(CCc1ccccc1)C(N)=O + [H]", "bond_dissociation_enthalpy_kcal_per_mol": 101.2}
{"substituent": "acetyl", "molecule": "CC(=O)CC(C)(C)C(N)=O", "product": "[CH2]C(C)(CC(C)=O)C(N)=O + [H]", "bond_dissociation_enthalpy_kcal_per_mol": 102.3}
{"substituent": "hydroxy", "molecule": "CC(C)(CO)C(N)=O", "product": "[CH2]C(C)(CO)C(N)=O + [H]", "bond_dissociation_enthalpy_kcal_per_mol": 101.1}
{"substituent": "methoxycarbonyl", "molecule": "COC(=O)CC(C)(C)C(N)=O", "product": "[CH2]C(C)(CC(=O)OC)C(N)=O + [H]", "bond_dissociation_enthalpy_kcal_per_mol": 101.0}
{"substituent": "phenyl", "molecule": "CC(C)(Cc1ccccc1)C(N)=O", "product": "[CH2]C(C)(Cc1ccccc1)C(N)=O + [H]", "bond_dissociation_enthalpy_kcal_per_mol": 102.4}
{"substituent": "acetamido", "molecule": "CC(=O)NCC(C)(C)C(N)=O", "product": "[CH2]C(C)(CNC(C)=O)C(N)=O + [H]", "bond_dissociation_enthalpy_kcal_per_mol": 102.0}
{"substituent": "vinyl", "molecule": "C=CCC(C)(C)C(N)=O", "product": "[CH2]C(C)(CC=C)C(N)=O + [H]", "bond_dissociation_enthalpy_kcal_per_mol": 100.8}
{"substituent": "carboxy", "molecule": "CC(C)(CC(=O)O)C(N)=O", "product": "[CH2]C(C)(CC(=O)O)C(N)=O + [H]", "bond_dissociation_enthalpy_kcal_per_mol": 102.0}
{"substituent": "methylthio", "molecule": "CSCC(C)(C)C(N)=O", "product": "[CH2]C(C)(CSC)C(N)=O + [H]", "bond_dissociation_enthalpy_kcal_per_mol": 102.6}
{"substituent": "formyl", "molecule": "CC(C)(CC=O)C(N)=O", "product": "[CH2]C(C)(CC=O)C(N)=O + [H]", "bond_dissociation_enthalpy_kcal_per_mol": 101.0}
{"substituent": "amino", "molecule": "CC(C)(CN)C(N)=O", "product": "[CH2]C(C)(CN)C(N)=O + [H]", "bond_dissociation_enthalpy_kcal_per_mol": 102.0}
{"substituent": "tert-butyl", "molecule": "CC(C)(C)CC(C)(C)C(N)=O", "product": "[CH2]C(C)(CC(C)(C)C)C(N)=O + [H]", "bond_dissociation_enthalpy_kcal_per_mol": 100.6}
{"substituent": "hydroxymethyl", "molecule": "CC(C)(CCO)C(N)=O", "product": "[CH2]C(C)(CCO)C(N)=O + [H]", "bond_dissociation_enthalpy_kcal_per_mol": 101.1}
{"substituent": "dimethylamino", "molecule": "CN(C)CC(C)(C)C(N)=O", "product": "[CH2]C(C)(CN(C)C)C(N)=O + [H]", "bond_dissociation_enthalpy_kcal_per_mol": 101.7}
{"substituent": "aminomethyl", "molecule": "CC(C)(CCN)C(N)=O", "product": "[CH2]C(C)(CCN)C(N)=O + [H]", "bond_dissociation_enthalpy_kcal_per_mol": 101.1}
{"substituent": "mercapto", "molecule": "CC(C)(CS)C(N)=O", "product": "[CH2]C(C)(CS)C(N)=O + [H]", "bond_dissociation_enthalpy_kcal_per_mol": 102.2}
{"substituent": "methoxy", "molecule": "COCC(C)(C)C(N)=O", "product": "[CH2]C(C)(COC)C(N)=O + [H]", "bond_dissociation_enthalpy_kcal_per_mol": 102.1}

{"substituent": "hydroxy", "molecule": "Nc1cccc(NC(=O)CO)c1", "product": "Nc1[c]c(NC(=O)CO)ccc1 + [H]", "bond_dissociation_enthalpy_kcal_per_mol": 114.1}
{"substituent": "methyl", "molecule": "CCC(=O)Nc1cccc(N)c1", "product": "CCC(=O)Nc1[c]c(N)ccc1 + [H]", "bond_dissociation_enthalpy_kcal_per_mol": 113.7}
{"substituent": "carbamoyl", "molecule": "NC(=O)CC(=O)Nc1cccc(N)c1", "product": "NC(=O)CC(=O)Nc1[c]c(N)ccc1 + [H]", "bond_dissociation_enthalpy_kcal_per_mol": 113.8}
{"substituent": "methoxycarbonyl", "molecule": "COC(=O)CC(=O)Nc1cccc(N)c1", "product": "COC(=O)CC(=O)Nc1[c]c(N)ccc1 + [H]", "bond_dissociation_enthalpy_kcal_per_mol": 113.8}
{"substituent": "H", "molecule": "CC(=O)Nc1cccc(N)c1", "product": "CC(=O)Nc1[c]c(N)ccc1 + [H]", "bond_dissociation_enthalpy_kcal_per_mol": 113.7}
{"substituent": "bromo", "molecule": "Nc1cccc(NC(=O)CBr)c1", "product": "Nc1[c]c(NC(=O)CBr)ccc1 + [H]", "bond_dissociation_enthalpy_kcal_per_mol": 113.9}
{"substituent": "methoxy", "molecule": "COCC(=O)Nc1cccc(N)c1", "product": "COCC(=O)Nc1[c]c(N)ccc1 + [H]", "bond_dissociation_enthalpy_kcal_per_mol": 114.0}
{"substituent": "ethyl", "molecule": "CCCC(=O)Nc1cccc(N)c1", "product": "CCCC(=O)Nc1[c]c(N)ccc1 + [H]", "bond_dissociation_enthalpy_kcal_per_mol": 113.7}
{"substituent": "nitro", "molecule": "Nc1cccc(NC(=O)C[N+](=O)[O-])c1", "product": "Nc1[c]c(NC(=O)C[N+](=O)[O-])ccc1 + [H]", "bond_dissociation_enthalpy_kcal_per_mol": 114.0}
{"substituent": "cyclopropyl", "molecule": "Nc1cccc(NC(=O)CC2CC2)c1", "product": "Nc1[c]c(NC(=O)CC2CC2)ccc1 + [H]", "bond_dissociation_enthalpy_kcal_per_mol": 113.8}
{"substituent": "trifluoromethyl", "molecule": "Nc1cccc(NC(=O)CC(F)(F)F)c1", "product": "Nc1[c]c(NC(=O)CC(F)(F)F)ccc1 + [H]", "bond_dissociation_enthalpy_kcal_per_mol": 113.9}
{"substituent": "hydroxymethyl", "molecule": "Nc1cccc(NC(=O)CCO)c1", "product": "Nc1[c]c(NC(=O)CCO)ccc1 + [H]", "bond_dissociation_enthalpy_kcal_per_mol": 113.8}
{"substituent": "isopropyl", "molecule": "CC(C)CC(=O)Nc1cccc(N)c1", "product": "CC(C)CC(=O)Nc1[c]c(N)ccc1 + [H]", "bond_dissociation_enthalpy_kcal_per_mol": 113.7}
{"substituent": "dimethylamino", "molecule": "CN(C)CC(=O)Nc1cccc(N)c1", "product": "CN(C)CC(=O)Nc1[c]c(N)ccc1 + [H]", "bond_dissociation_enthalpy_kcal_per_mol": 114.0}
{"substituent": "benzyl", "molecule": "Nc1cccc(NC(=O)CCc2ccccc2)c1", "product": "Nc1[c]c(NC(=O)CCc2ccccc2)ccc1 + [H]", "bond_dissociation_enthalpy_kcal_per_mol": 113.9}
{"substituent": "amino", "molecule": "NCC(=O)Nc1cccc(N)c1", "product": "NCC(=O)Nc1[c]c(N)ccc1 + [H]", "bond_dissociation_enthalpy_kcal_per_mol": 114.0}
{"substituent": "methylsulfonyl", "molecule": "CS(=O)(=O)CC(=O)Nc1cccc(N)c1", "product": "CS(=O)(=O)CC(=O)Nc1[c]c(N)ccc1 + [H]", "bond_dissociation_enthalpy_kcal_per_mol": 113.9}
{"substituent": "acetamido", "molecule": "CC(=O)NCC(=O)Nc1cccc(N)c1", "product": "CC(=O)NCC(=O)Nc1[c]c(N)ccc1 + [H]", "bond_dissociation_enthalpy_kcal_per_mol": 113.8}
{"substituent": "carboxy", "molecule": "Nc1cccc(NC(=O)CC(=O)O)c1", "product": "Nc1[c]c(NC(=O)CC(=O)O)ccc1 + [H]", "bond_dissociation_enthalpy_kcal_per_mol": 113.7}
{"substituent": "vinyl", "molecule": "C=CCC(=O)Nc1cccc(N)c1", "product": "C=CCC(=O)Nc1[c]c(N)ccc1 + [H]", "bond_dissociation_enthalpy_kcal_per_mol": 113.8}
{"substituent": "formyl", "molecule": "Nc1cccc(NC(=O)CC=O)c1", "product": "Nc1[c]c(NC(=O)CC=O)ccc1 + [H]", "bond_dissociation_enthalpy_kcal_per_mol": 113.7}
{"substituent": "chloro", "molecule": "Nc1cccc(NC(=O)CCl)c1", "product": "Nc1[c]c(NC(=O)CCl)ccc1 + [H]", "bond_dissociation_enthalpy_kcal_per_mol": 113.9}
{"substituent": "fluoro", "molecule": "Nc1cccc(NC(=O)CF)c1", "product": "Nc1[c]c(NC(=O)CF)ccc1 + [H]", "bond_dissociation_enthalpy_kcal_per_mol": 114.0}
{"substituent": "tert-butyl", "molecule": "CC(C)(C)CC(=O)Nc1cccc(N)c1", "product": "CC(C)(C)CC(=O)Nc1[c]c(N)ccc1 + [H]", "bond_dissociation_enthalpy_kcal_per_mol": 113.6}
{"substituent": "acetoxy", "molecule": "CC(=O)OCC(=O)Nc1cccc(N)c1", "product": "CC(=O)OCC(=O)Nc1[c]c(N)ccc1 + [H]", "bond_dissociation_enthalpy_kcal_per_mol": 114.0}
{"substituent": "methylthio", "molecule": "CSCC(=O)Nc1cccc(N)c1", "product": "CSCC(=O)Nc1[c]c(N)ccc1 + [H]", "bond_dissociation_enthalpy_kcal_per_mol": 113.9}
{"substituent": "acetyl", "molecule": "CC(=O)CC(=O)Nc1cccc(N)c1", "product": "CC(=O)CC(=O)Nc1[c]c(N)ccc1 + [H]", "bond_dissociation_enthalpy_kcal_per_mol": 113.8}
{"substituent": "mercapto", "molecule": "Nc1cccc(NC(=O)CS)c1", "product": "Nc1[c]c(NC(=O)CS)ccc1 + [H]", "bond_dissociation_enthalpy_kcal_per_mol": 113.9}
{"substituent": "phenyl", "molecule": "Nc1cccc(NC(=O)Cc2ccccc2)c1", "product": "Nc1[c]c(NC(=O)Cc2ccccc2)ccc1 + [H]", "bond_dissociation_enthalpy_kcal_per_mol": 113.8}
{"substituent": "aminomethyl", "molecule": "NCCC(=O)Nc1cccc(N)c1", "product": "NCCC(=O)Nc1[c]c(N)ccc1 + [H]", "bond_dissociation_enthalpy_kcal_per_mol": 113.6}
{"substituent": "cyano", "molecule": "N#CCC(=O)Nc1cccc(N)c1", "product": "N#CCC(=O)Nc1[c]c(N)ccc1 + [H]", "bond_dissociation_enthalpy_kcal_per_mol": 113.9}
{"substituent": "ethynyl", "molecule": "C#CCC(=O)Nc1cccc(N)c1", "product": "C#CCC(=O)Nc1[c]c(N)ccc1 + [H]", "bond_dissociation_enthalpy_kcal_per_mol": 113.9}